## Binding of pairs of molecules (computed, isolated molecules, best geometry found, against the relaxed molecules far apart, ±0.4 kJ/mol)

| pair | energy gained on contact (kJ/mol) | closest contact |
| --- | --- | --- |
| Br with FF | 3 | Br···F 3.23 Å |
| C[Si](C)(C)CO with Clc1ccccc1 | 17 | O···H 2.30 Å |
| NCC(Cl)Cl with OC=O | 26 | N···H 1.80 Å |
| CSC=N with N#Cc1ccccc1 | 27 | N···H 2.39 Å |